**Proton affinities (computed, gas phase, 298.15 K, ±0.02 eV)**

C=CCC(=O)C=CCN

ion formed,atom,proton affinity (eV)
C=CCC(=O)C=CC[NH3+],N,9.865
C=CCC(=[OH+])C=CCN,O,9.218

C=CCC(=O)C=Cc1ccc(C)cc1

ion formed,atom,proton affinity (eV)
C=CCC(=[OH+])C=Cc1ccc(C)cc1,O,9.518

C=CCC=CC(=O)CC

ion formed,atom,proton affinity (eV)
C=CCC=CC(=[OH+])CC,O,8.981

C=CCC=CC(=O)CC(C)=O

ion formed,atom,proton affinity (eV)
C=CCC=CC(=[OH+])CC(C)=O,O,9.327